Relaxed molecules: calculated positions (Å); atoms in no particular order

17
C6H7NO2S
H -2.088 1.505 -2.247
H 3.077 -0.331 1.969
C -0.114 0.238 0.160
C -2.064 -0.523 -1.529
S 1.125 0.719 1.351
H -2.847 -0.875 -2.186
H 1.831 -1.514 1.458
C -1.642 0.799 -1.561
C 2.318 -0.572 1.228
O 1.707 1.941 0.875
O 0.537 0.664 2.655
H 2.741 -0.571 0.229
H -1.757 -2.441 -0.597
N -0.495 -1.035 0.208
C -0.630 1.198 -0.697
C -1.458 -1.403 -0.638
H -0.240 2.204 -0.678

Bonds of each atom but hydrogen, with their lengths:
C3: S5 1.785, N14 1.330, C15 1.386
C4: H6 1.081, C8 1.388, C16 1.391
S5: C3 1.785, C9 1.762, O10 1.435, O11 1.431
C8: H1 1.081, C4 1.388, C15 1.389
C9: H2 1.088, S5 1.762, H7 1.085, H12 1.085
O10: S5 1.435
O11: S5 1.431
N14: C3 1.330, C16 1.334
C15: C3 1.386, C8 1.389, H17 1.079
C16: C4 1.391, H13 1.081, N14 1.334

Double bonds: S5=O10, S5=O11
Aromatic bonds: C3:N14, C3:C15, C4:C8, C4:C16, C8:C15, N14:C16

SMILES: CS(=O)(=O)c1ccccn1

Atoms in the order of the SMILES: C9, S5, O11, O10, C3, C15, C8, C4, C16, N14

---

21
C7H11FOS
H -1.298 2.006 -0.066
H 0.029 -0.559 -2.621
C -0.230 1.819 -0.170
H -1.748 -3.379 0.904
C 0.005 -0.516 -0.479
C 0.134 0.535 0.602
S -0.002 -2.264 -0.205
C 1.558 0.565 1.131
F 1.673 1.595 2.058
H -2.375 -2.033 -0.091
H 0.301 2.685 0.217
H -1.587 -1.705 1.492
C 0.026 0.016 -1.705
H 1.820 -0.370 1.619
H -0.614 1.993 -2.332
C -1.603 -2.343 0.610
H 2.265 0.767 0.323
H -0.534 0.363 1.445
H 1.087 1.858 -1.933
C 0.088 1.517 -1.647
O 1.008 -2.555 0.845

Bonds of each atom but hydrogen, with their lengths:
C3: H1 1.089, C6 1.542, H11 1.087, C20 1.541
C5: C6 1.513, S7 1.769, C13 1.337
C6: C3 1.542, C5 1.513, C8 1.519, H18 1.089
S7: C5 1.769, C16 1.798, O21 1.486
C8: C6 1.519, F9 1.390, H14 1.087, H17 1.092
F9: C8 1.390
C13: H2 1.082, C5 1.337, C20 1.503
C16: H4 1.087, S7 1.798, H10 1.088, H12 1.089
C20: C3 1.541, C13 1.503, H15 1.090, H19 1.094
O21: S7 1.486

Double bonds: C5=C13, S7=O21

SMILES: C[S@](=O)C1=CCC[C@@H]1CF

Atoms in the order of the SMILES: C16, S7, O21, C5, C13, C20, C3, C6, C8, F9